Reaction energies (calculated, gas phase, 298.15 K, ±0.4 to 1.1 kcal/mol)

reaction: reaction enthalpy (kcal/mol)
CCN1CCC(Cl)(C(=O)O)CC1=O + hydrogen chloride, Cl ⇌ CCN1CCC(C(=O)O)CC1=O + chlorine, ClCl: 27.8
CCN1CCC(C(=O)OC)CC1=O + water, O ⇌ CCN1CCC(C(=O)O)CC1=O + methanol, CO: 5.2
CN(C)CNc1ccc(Cl)c(CN)c1 + hydrogen chloride, Cl ⇌ CN(C)CNc1cccc(CN)c1 + chlorine, ClCl: 30.2
CN(C)CNc1cc(CN)cc([N+](=O)[O-])c1 + water, O ⇌ CN(C)CNc1cccc(CN)c1 + nitric acid, O[N+](=O)[O-]: 32.1
ClC1CC2CCSCC2(OCc2ccccc2)CN1 + hydrogen chloride, Cl ⇌ c1ccc(COC23CNCCC2CCSC3)cc1 + chlorine, ClCl: 34.9
O=[N+]([O-])c1cccc(COC23CNCCC2CCSC3)c1 + water, O ⇌ c1ccc(COC23CNCCC2CCSC3)cc1 + nitric acid, O[N+](=O)[O-]: 31.3
O=C(CO)C(=O)c1ccccc1 + hydrogen, [H][H] ⇌ O=C(CO)C(O)c1ccccc1: -19.2
O=C(CO)C(O)c1cccc(Cl)c1 + hydrogen chloride, Cl ⇌ O=C(CO)C(O)c1ccccc1 + chlorine, ClCl: 29.0
CCCOCN + 2 water, O ⇌ CCCOC[N+](=O)[O-] + 3 hydrogen, [H][H]: 107.5
propane, CCC + COC[N+](=O)[O-] ⇌ CCCOC[N+](=O)[O-] + methane, C: -8.4
acetamide, CC(N)=O + COC(=O)C(N)N ⇌ NC(=O)COC(=O)C(N)N + methane, C: -4.7
NC(=O)CO + NC(N)C(=O)O ⇌ NC(=O)COC(=O)C(N)N + water, O: -1.9
CNCS ⇌ C=NCS + hydrogen, [H][H]: 26.3
C=NC(S)Cl + hydrogen chloride, Cl ⇌ C=NCS + chlorine, ClCl: 29.5
Cc1cccc(OCC2CC2)c1[N+](=O)[O-] + water, O ⇌ Cc1cccc(OCC2CC2)c1 + nitric acid, O[N+](=O)[O-]: 25.9
Cc1cccc(OCC2(Cl)CC2)c1 + hydrogen chloride, Cl ⇌ Cc1cccc(OCC2CC2)c1 + chlorine, ClCl: 29.3
C#CCC(CCl)CC(F)(F)F + hydrogen chloride, Cl ⇌ C#CCC(C)CC(F)(F)F + chlorine, ClCl: 27.7
C#CCC(C)C + CC(F)(F)F ⇌ C#CCC(C)CC(F)(F)F + methane, C: -0.9
CC(O)c1csc(N(C)C)n1 ⇌ C=Cc1csc(N(C)C)n1 + water, O: 9.5
CN(C)c1nc(CCBr)cs1 ⇌ C=Cc1csc(N(C)C)n1 + hydrogen bromide, Br: 14.7
CC(=O)OC1(Cl)CC(=O)N(C(C)=O)C1 + hydrogen chloride, Cl ⇌ CC(=O)OC1CC(=O)N(C(C)=O)C1 + chlorine, ClCl: 27.2
CC(=O)N1CC(O)CC1=O + acetic acid, CC(=O)O ⇌ CC(=O)OC1CC(=O)N(C(C)=O)C1 + water, O: -3.6
C#CC1CCCC(C=O)O1 + hydrogen, [H][H] ⇌ C#CC1CCCC(CO)O1: -20.4
C#CC1CC(Cl)CC(CO)O1 + hydrogen chloride, Cl ⇌ C#CC1CCCC(CO)O1 + chlorine, ClCl: 30.8